Computed bonds broken and formed (isolated molecules, 298.15 K, bond dissociation enthalpies in kcal/mol, from a machine-learned potential, ±0.6 kcal/mol)

CC(=O)c1nc2ccc(CN)cc2[nH]1 + bromine (BrBr) → NCc1ccc2nc(Br)[nH]c2c1 + CC(=O)Br: ΔH -1.6 kcal/mol
  broken: C-C in CC(=O)c1nc2ccc(CN)cc2[nH]1 105.1, Br-Br in bromine (BrBr) 46.0
  formed: C-Br in NCc1ccc2nc(Br)[nH]c2c1 83.4, C-Br in CC(=O)Br 69.3

CC(=O)c1nc2ccc(N(C)C)cc2[nH]1 + chloromethane (CCl) → trimethylamine (CN(C)C) + CC(=O)c1nc2ccc(Cl)cc2[nH]1: ΔH 2.6 kcal/mol
  broken: N-C in CC(=O)c1nc2ccc(N(C)C)cc2[nH]1 94.6, C-Cl in chloromethane (CCl) 83.6
  formed: N-C in trimethylamine (CN(C)C) 78.8, C-Cl in CC(=O)c1nc2ccc(Cl)cc2[nH]1 96.8